Calculated deprotonation enthalpies (gas phase, 298.15 K, machine-learned potential, ±2 kJ/mol)

CSC=NC(=O)CC(F)(F)F

{"ion_formed": "CSC=NC(=O)[CH-]C(F)(F)F", "atom": "C", "deprotonation_enthalpy_kj_per_mol": 1436}

CSC=NC(C)=O

{"ion_formed": "[CH2-]C(=O)N=CSC", "atom": "C", "deprotonation_enthalpy_kj_per_mol": 1510}

CSCC(=O)N=COc1ccccc1

{"ion_formed": "CS[CH-]C(=O)N=COc1ccccc1", "atom": "C", "deprotonation_enthalpy_kj_per_mol": 1464}